## Conformers (calculated, gas phase, atoms numbered as in the SMILES, hydrogens last, ±0.4 kJ/mol)

### CSCC(=O)/N=C\C(F)F

conformer	shape	ΔE (kJ/mol)
1	C1-S2-C3-C4 72°; S2-C3-C4-O5 -93°; C3-C4-N6-C7 -108°; N6-C7-C8-F9 126°	0.00
2	C1-S2-C3-C4 72°; S2-C3-C4-O5 -107°; C3-C4-N6-C7 -134°; N6-C7-C8-F9 172°	6.56
3	C1-S2-C3-C4 -69°; S2-C3-C4-O5 87°; C3-C4-N6-C7 -118°; N6-C7-C8-F9 165°	6.60
4	C1-S2-C3-C4 -66°; S2-C3-C4-O5 -3°; C3-C4-N6-C7 -114°; N6-C7-C8-F9 165°	8.56
5	C1-S2-C3-C4 -81°; S2-C3-C4-O5 -94°; C3-C4-N6-C7 117°; N6-C7-C8-F9 -167°	9.41

### CSCC(=O)/N=C/C1CC1

conformer	shape	ΔE (kJ/mol)
1	C1-S2-C3-C4 71°; S2-C3-C4-O5 -94°; C3-C4-N6-C7 -117°; N6-C7-C8-C9 148°	0.00
2	C1-S2-C3-C4 88°; S2-C3-C4-O5 113°; C3-C4-N6-C7 137°; N6-C7-C8-C9 -42°	5.82
3	C1-S2-C3-C4 -66°; S2-C3-C4-O5 -1°; C3-C4-N6-C7 -143°; N6-C7-C8-C9 -147°	7.77
4	C1-S2-C3-C4 -172°; S2-C3-C4-O5 129°; C3-C4-N6-C7 135°; N6-C7-C8-C9 40°	11.36
5	C1-S2-C3-C4 167°; S2-C3-C4-O5 -123°; C3-C4-N6-C7 -129°; N6-C7-C8-C9 147°	11.63

### CSCC(=O)/N=C\C1CC1

conformer	shape	ΔE (kJ/mol)
1	C1-S2-C3-C4 -71°; S2-C3-C4-O5 94°; C3-C4-N6-C7 113°; N6-C7-C8-C9 -145°	0.00
2	C1-S2-C3-C4 66°; S2-C3-C4-O5 -89°; C3-C4-N6-C7 120°; N6-C7-C8-C9 -144°	8.36
3	C1-S2-C3-C4 -65°; S2-C3-C4-O5 1°; C3-C4-N6-C7 -107°; N6-C7-C8-C9 -149°	10.04

### CSCC(=O)/N=C/Oc1ccccc1

conformer	shape	ΔE (kJ/mol)
1	C1-S2-C3-C4 -70°; S2-C3-C4-O5 94°; C3-C4-N6-C7 130°; N6-C7-O8-C9 -4°; C7-O8-C9-C10 109°	0.00
2	C1-S2-C3-C4 70°; S2-C3-C4-O5 -95°; C3-C4-N6-C7 -132°; N6-C7-O8-C9 1°; C7-O8-C9-C10 -87°	0.13
3	C1-S2-C3-C4 -89°; S2-C3-C4-O5 -125°; C3-C4-N6-C7 -145°; N6-C7-O8-C9 0°; C7-O8-C9-C10 -99°	2.01
4	C1-S2-C3-C4 70°; S2-C3-C4-O5 -96°; C3-C4-N6-C7 -179°; N6-C7-O8-C9 -3°; C7-O8-C9-C10 120°	3.49

### CSCC(=O)/N=C\Oc1ccccc1

conformer	shape	ΔE (kJ/mol)
1	C1-S2-C3-C4 66°; S2-C3-C4-O5 -114°; C3-C4-N6-C7 -102°; N6-C7-O8-C9 159°; C7-O8-C9-C10 137°	0.00
2	C1-S2-C3-C4 65°; S2-C3-C4-O5 -110°; C3-C4-N6-C7 -108°; N6-C7-O8-C9 -174°; C7-O8-C9-C10 -131°	2.50
3	C1-S2-C3-C4 -64°; S2-C3-C4-O5 160°; C3-C4-N6-C7 -68°; N6-C7-O8-C9 165°; C7-O8-C9-C10 129°	7.49

### CSCC(=O)/N=C/S

conformer	shape	ΔE (kJ/mol)
1	C1-S2-C3-C4 -68°; S2-C3-C4-O5 98°; C3-C4-N6-C7 143°; N6-C7-S8-H15 -1°	0.00
2	C1-S2-C3-C4 69°; S2-C3-C4-O5 -96°; C3-C4-N6-C7 -137°; N6-C7-S8-H15 -179°	3.13
3	C1-S2-C3-C4 -89°; S2-C3-C4-O5 -113°; C3-C4-N6-C7 -140°; N6-C7-S8-H15 3°	3.81
4	C1-S2-C3-C4 -88°; S2-C3-C4-O5 -113°; C3-C4-N6-C7 -141°; N6-C7-S8-H15 -178°	6.05
5	C1-S2-C3-C4 -174°; S2-C3-C4-O5 -115°; C3-C4-N6-C7 -146°; N6-C7-S8-H15 1°	11.70